Geometry and vibrations of CN(CB(O)O)[N+](=O)[O-], C2H7BN2O4, computed (isolated molecules, Å, at the energy minimum)

Vibrational wavenumbers, cm⁻¹: 53, 82, 100, 125, 154, 255, 332, 356, 410, 443, 499, 515, 601, 632, 668, 789, 795, 863, 886, 1007, 1030, 1034, 1126, 1152, 1279, 1295, 1329, 1362, 1402, 1446, 1459, 1480, 1495, 1518, 1597, 3048, 3060, 3109, 3142, 3185, 3858, 3896
Zero-point energy: 3.277 eV
Entropy at 298.15 K (vibrations below 60 cm^-1 counted as 60): 403.5 J/(mol K)
Rotational constants (GHz): 2.673, 1.261, 1.112

16
CN(CB(O)O)[N+](=O)[O-]
C 0.56 1.83 -0.60
N -0.46 0.94 -0.06
C -0.13 0.04 1.04
B 0.35 -1.39 0.53
O 1.11 -1.41 -0.60
O 0.12 -2.55 1.19
N -1.28 0.38 -1.00
O -1.38 0.93 -2.08
O -1.88 -0.64 -0.65
H 1.05 2.30 0.25
H 1.29 1.28 -1.19
H 0.09 2.59 -1.21
H -0.99 -0.04 1.70
H 0.67 0.53 1.60
H 1.34 -2.30 -0.87
H -0.49 -2.47 1.93